Computed geometry and vibrations of C=CON(c1nc(Cl)c(C(F)(F)F)s1)C(N)(N)CCO, C9H12ClF3N4O2S (gas phase, Å, at the energy minimum)

Frequencies (harmonic, cm-1): 20, 27, 40, 46, 57, 70, 92, 106, 118, 134, 177, 197, 202, 210, 249, 254, 276, 302, 318, 331, 350, 358, 373, 407, 423, 439, 470, 502, 514, 537, 567, 585, 624, 631, 668, 671, 689, 696, 753, 765, 782, 845, 860, 870, 892, 920, 924, 950, 968, 984, 1042, 1054, 1058, 1100, 1112, 1134, 1186, 1194, 1198, 1214, 1250, 1277, 1299, 1314, 1346, 1361, 1384, 1409, 1420, 1446, 1466, 1480, 1512, 1517, 1576, 1643, 1688, 1694, 3038, 3046, 3097, 3118, 3176, 3214, 3280, 3496, 3507, 3590, 3596, 3734
Zero-point energy: 601.2 kJ/mol
Entropy at 298.15 K (vibrations below 60 cm^-1 counted as 60): 625.8 J/(mol K)
Rotational constants (GHz): 0.509, 0.160, 0.132

32
C=CON(c1nc(Cl)c(C(F)(F)F)s1)C(N)(N)CCO C9H12ClF3N4O2S
C 2.892 -2.493 0.097
C 1.815 -1.922 -0.424
O 1.349 -0.727 0.089
N 0.024 -0.462 -0.366
C 0.092 0.762 -1.026
N -0.947 1.499 -1.320
C -0.536 2.595 -2.019
Cl -1.705 3.731 -2.521
C 0.800 2.699 -2.260
C 1.525 3.780 -2.985
F 1.416 4.960 -2.370
F 2.829 3.491 -3.068
F 1.069 3.943 -4.228
S 1.624 1.362 -1.546
C -0.970 -0.551 0.811
N -0.770 0.510 1.766
N -2.301 -0.472 0.301
C -0.730 -1.907 1.468
C -1.726 -2.217 2.580
O -1.536 -1.411 3.724
H 3.401 -2.065 0.948
H 3.274 -3.396 -0.346
H 1.249 -2.293 -1.266
H 0.204 0.561 2.040
H -1.049 1.405 1.382
H -2.426 0.367 -0.252
H -2.495 -1.266 -0.293
H -0.796 -2.675 0.694
H 0.277 -1.941 1.880
H -2.746 -2.124 2.202
H -1.574 -3.247 2.899
H -1.533 -0.500 3.409